# Calculated reaction thermochemistry (gas phase, 298.15 K, ±3 kJ/mol)

reaction	type	ΔH (kJ/mol)	Gibbs energy of reaction (kJ/mol)
O=Cc1nncnc1Cl + methanol (CO) → COC(O)c1nncnc1Cl	addition of methanol to the carbonyl group	-65.0	-10.7
CCC(Br)Cc1ccc(C)cc1 + methane (C) → CCC(C)Br + Cc1ccc(C)cc1	exchange of groups with methane	13.1	2.4
O=C(O)c1cc(Cl)no1 + nitric acid (O[N+](=O)[O-]) → O=C(O)c1onc(Cl)c1[N+](=O)[O-] + water (O)	nitration of the aromatic ring with nitric acid	-64.3	-56.0